Relaxed molecules: calculated positions (pm); atoms in the order of the SMILES, hydrogens last

**C=C/C=C/C=C/C=C/N(C)C**

atom x y z
C1 -192.5 -125.5 -579.0
C2 -202.4 -66.7 -458.9
C3 -104.4 -80.6 -353.5
C4 -115.2 -19.9 -233.3
C5 -19.3 -32.0 -126.8
C6 -32.4 30.8 -7.8
C7 60.8 20.2 101.4
C8 41.6 86.6 217.8
N9 126.9 91.4 325.5
C10 65.8 108.4 455.6
C11 241.5 3.7 323.4
H12 -268.3 -112.1 -654.7
H13 -107.9 -188.4 -603.3
H14 -288.3 -4.1 -437.2
H15 -18.3 -143.5 -373.8
H16 -201.8 43.0 -214.4
H17 67.2 -95.1 -144.6
H18 -119.4 93.8 7.9
H19 147.8 -42.5 87.0
H20 -47.8 146.6 230.1
H21 23.3 15.0 494.4
H22 140.2 144.6 526.3
H23 -13.9 182.3 448.9
H24 212.8 -102.3 326.4
H25 299.7 21.0 233.2
H26 304.2 25.4 409.6

**C=CO[C@@H](/C=C/C#CC)C(=O)OC**

atom x y z
C1 -40.8 -303.9 -221.0
C2 -125.2 -205.2 -191.0
O3 -98.0 -89.3 -125.6
C4 35.4 -70.8 -85.8
C5 54.7 69.9 -37.8
C6 -43.8 160.1 -30.4
C7 -23.2 293.4 15.6
C8 -9.2 407.0 54.4
C9 8.9 543.7 101.7
C10 78.8 -165.3 26.2
O11 193.5 -197.9 42.3
O12 -22.5 -201.2 104.4
C13 14.2 -287.8 212.5
H14 63.9 -304.3 -195.0
H15 -79.7 -389.1 -274.3
H16 -229.7 -208.8 -217.8
H17 103.3 -90.3 -169.3
H18 155.6 95.0 -7.8
H19 -143.7 132.2 -60.8
H20 -55.3 612.4 46.7
H21 112.2 575.6 88.6
H22 -15.9 551.3 207.5
H23 62.1 -377.4 173.9
H24 82.5 -236.9 279.9
H25 -78.6 -312.4 262.8

**C(/C=C\c1cccs1)=C/C=C/C1CC1**

atom x y z
C1 -37.3 1.2 99.8
C2 33.6 -123.7 117.6
C3 -4.4 -226.3 196.6
C4 -129.5 -238.0 270.0
C5 -254.8 -188.8 241.9
C6 -352.4 -226.6 337.7
C7 -300.8 -304.7 437.2
S8 -133.7 -332.3 414.7
C9 -9.7 93.7 5.1
C10 88.7 82.0 -100.3
C11 110.8 179.3 -190.3
C12 209.0 171.3 -299.1
C13 177.3 237.3 -431.4
C14 281.3 296.9 -341.9
H15 -116.2 23.0 170.6
H16 128.4 -134.6 66.5
H17 64.0 -309.6 207.1
H18 -276.6 -131.6 153.1
H19 -456.4 -198.3 332.3
H20 -351.9 -346.9 522.0
H21 -67.0 185.9 6.2
H22 146.0 -9.7 -107.8
H23 52.9 271.0 -183.9
H24 265.7 79.4 -303.9
H25 82.3 287.9 -439.2
H26 209.7 186.8 -521.1
H27 384.9 287.2 -370.3
H28 256.6 387.9 -289.3